Computed tautomers (gas phase, 298.15 K, from a machine-learned potential, ±0.018 eV)

tautomer A: tautomer B; ΔH (A to B) (eV); ΔG (A to B) (eV)
COC=C(O)OCN: COCC(=O)OCN; -1.032; -1.037
C=C(O)NCSCCO: CC(=O)NCSCCO; -1.069; -1.120
CC(O)=NCSCCO: CC(=O)NCSCCO; -0.589; -0.653
N#CCCC(N)=C(N)O: N#CCCC(N)C(N)=O; -0.924; -0.913
N#CCCC(N)C(=N)O: N#CCCC(N)C(N)=O; -0.551; -0.556
N#CCC=C(N)C(N)O: N#CCCC(N)C(N)=O; -1.076; -1.047
N#CCCC(=N)C(N)O: N#CCCC(N)C(N)=O; -0.894; -0.890
C=C(O)NC(C)CO: CC(=O)NC(C)CO; -1.097; -1.122
CC(O)=NC(C)CO: CC(=O)NC(C)CO; -0.547; -0.541
OC(O)=NF: O=C(O)NF; -0.271; -0.280
CCC=CC#CO: CCC=CC=C=O; -1.335; -1.281
O=C(O)CC=CC=CO: O=CCC=CCC(=O)O; -0.170; -0.211
O=CCC=CC=C(O)O: O=CCC=CCC(=O)O; -0.833; -0.882
OC=CC=CC=C(O)O: O=CCC=CCC(=O)O; -1.048; -1.049